**Reaction energies (computed, gas phase, 298.15 K, ±0.7 kcal/mol)**

reaction	type	heat of reaction (kcal/mol)
CSC1COC([N+](=O)[O-])C1 + chlorine (ClCl) = CSC1COC([N+](=O)[O-])C1Cl + hydrogen chloride (Cl)	chlorination of a saturated carbon	-26.5
NCCc1nnsn1 + chlorine (ClCl) = NC(Cl)Cc1nnsn1 + hydrogen chloride (Cl)	chlorination of a saturated carbon	-35.3
C=Cc1nc2ccc(C(N)=O)cc2[nH]1 + water (O) = NC(=O)c1ccc2nc(CCO)[nH]c2c1	addition of water to the C=C bond	-10.1